Computed positions (Å), relaxed molecules. Atoms in the order of the SMILES, hydrogens last

**N=C(CC(F)(F)F)[C@H]1CO1**

atom  x (Å)   y (Å)   z (Å)
N1    0.255   -1.862  0.909
C2    0.079   -0.625  0.683
C3    1.252   0.311   0.810
C4    1.573   1.046   -0.466
F5    2.694   1.760   -0.338
F6    1.744   0.211   -1.495
F7    0.598   1.901   -0.813
C8    -1.243  -0.036  0.309
C9    -1.847  -0.377  -0.982
O10   -2.314  -0.966  0.235
H11   -0.640  -2.345  0.812
H12   1.065   1.069   1.571
H13   2.125   -0.270  1.093
H14   -1.495  0.919   0.756
H15   -1.312  -1.052  -1.638
H16   -2.533  0.317   -1.448

**C=CO[C@H](/C=C/CCl)CN**

atom  x (Å)   y (Å)   z (Å)
C1    -1.241  -0.737  -2.209
C2    -1.184  0.524   -1.782
O3    -0.341  1.061   -0.862
C4    0.704   0.233   -0.360
C5    0.245   -0.702  0.719
C6    -0.960  -0.666  1.278
C7    -1.463  -1.558  2.364
Cl8   -0.267  -2.738  2.956
C9    1.765   1.185   0.161
N10   2.329   1.945   -0.945
H11   -1.971  -0.984  -2.964
H12   -0.607  -1.524  -1.833
H13   -1.853  1.284   -2.158
H14   1.131   -0.331  -1.193
H15   0.976   -1.426  1.057
H16   -1.687  0.057   0.926
H17   -2.319  -2.135  2.020
H18   -1.773  -0.974  3.228
H19   1.303   1.797   0.944
H20   2.557   0.596   0.624
H21   1.607   2.523   -1.355
H22   3.051   2.569   -0.612

**Cc1ccc(CC(=O)/C=C\CC#N)cc1**

atom  x (Å)   y (Å)   z (Å)
C1    -3.938  1.555   1.701
C2    -2.845  0.644   1.220
C3    -2.614  0.463   -0.144
C4    -1.622  -0.399  -0.594
C5    -0.831  -1.108  0.311
C6    0.260   -2.018  -0.196
C7    1.308   -1.216  -0.939
O8    1.496   -1.362  -2.133
C9    2.067   -0.231  -0.136
C10   3.080   0.506   -0.610
C11   3.595   0.467   -2.026
C12   4.808   1.269   -2.177
N13   5.767   1.907   -2.273
C14   -1.056  -0.925  1.672
C15   -2.051  -0.063  2.120
H16   -3.717  1.945   2.693
H17   -4.072  2.398   1.025
H18   -4.888  1.023   1.758
H19   -3.215  1.006   -0.862
H20   -1.456  -0.521  -1.657
H21   0.732   -2.528  0.646
H22   -0.133  -2.763  -0.884
H23   1.779   -0.114  0.901
H24   3.577   1.192   0.063
H25   2.837   0.835   -2.717
H26   3.794   -0.556  -2.338
H27   -0.451  -1.466  2.390
H28   -2.209  0.065   3.183

**CC(=O)CNC(=S)NO**

atom  x (Å)   y (Å)   z (Å)
C1    -0.609  1.876   2.332
C2    -0.034  0.740   1.538
O3    0.751   -0.057  2.003
C4    -0.488  0.636   0.098
N5    0.134   -0.499  -0.518
C6    -0.055  -0.814  -1.796
S7    -1.021  0.015   -2.859
N8    0.577   -1.974  -2.220
O9    1.700   -2.348  -1.443
H10   -0.395  2.823   1.838
H11   -1.693  1.777   2.387
H12   -0.186  1.874   3.332
H13   -1.577  0.555   0.061
H14   -0.238  1.559   -0.432
H15   0.816   -1.005  0.030
H16   0.837   -1.914  -3.195
H17   1.484   -3.239  -1.154

**CC(=O)Oc1ccc(-c2ccco2)cc1**

atom  x (Å)   y (Å)   z (Å)
C1    3.614   0.081   3.696
C2    2.663   -0.382  2.635
O3    2.505   -1.511  2.268
O4    1.974   0.683   2.134
C5    1.036   0.437   1.136
C6    1.414   -0.096  -0.089
C7    0.457   -0.257  -1.077
C8    -0.874  0.111   -0.855
C9    -1.869  -0.073  -1.902
C10   -1.818  -0.609  -3.154
C11   -3.138  -0.507  -3.693
C12   -3.890  0.081   -2.732
O13   -3.136  0.353   -1.635
C14   -1.228  0.651   0.383
C15   -0.272  0.812   1.379
H16   4.188   -0.765  4.056
H17   3.054   0.529   4.513
H18   4.275   0.843   3.290
H19   2.439   -0.387  -0.260
H20   0.748   -0.673  -2.031
H21   -0.952  -1.029  -3.634
H22   -3.478  -0.830  -4.660
H23   -4.924  0.363   -2.673
H24   -2.252  0.941   0.565
H25   -0.536  1.231   2.340

**O=C1[C@H](B(O)O)CC[C@H]1[N+](=O)[O-]**

atom  x (Å)   y (Å)   z (Å)
O1    0.439   1.527   1.665
C2    0.318   0.868   0.659
C3    -0.918  0.137   0.206
B4    -1.482  -0.767  1.391
O5    -2.050  -1.960  1.075
O6    -1.430  -0.357  2.682
C7    -0.524  -0.579  -1.093
C8    1.005   -0.718  -1.002
C9    1.474   0.552   -0.302
N10   1.581   1.661   -1.299
O11   2.660   1.829   -1.835
O12   0.561   2.298   -1.537
H13   -1.691  0.894   0.044
H14   -2.392  -2.407  1.852
H15   -0.952  0.476   2.773
H16   -0.791  0.026   -1.958
H17   -1.006  -1.547  -1.191
H18   1.494   -0.865  -1.962
H19   1.267   -1.560  -0.360
H20   2.438   0.493   0.192